Bond dissociation enthalpies, computed (isolated molecules, 298.15 K, ±0.5 kcal/mol)

O=[N+]([O-])C1C=CNC=C1

bond: radicals formed; bond dissociation enthalpy (kcal/mol)
- C-H: O=[N+]([O-])C1[C]=CNC=C1 + hydrogen atom, [H]; 114.8
- C-H: O=[N+]([O-])C1C=[C]NC=C1 + hydrogen atom, [H]; 113.1
- N-H: O=[N+]([O-])C1C=C[N]C=C1 + hydrogen atom, [H]; 88.7
- C-H: O=[N+]([O-])[C]1C=CNC=C1 + hydrogen atom, [H]; 66.9
- C-N: O=[N+][O-] + [CH]1C=CNC=C1; 37.2

OCCC1C=CNC=C1

- C-H: OCCC1[C]=CNC=C1 + hydrogen atom, [H]; 113.0
- C-H: OCCC1C=[C]NC=C1 + hydrogen atom, [H]; 111.7
- O-H: [O]CCC1C=CNC=C1 + hydrogen atom, [H]; 104.7
- C-H: OC[CH]C1C=CNC=C1 + hydrogen atom, [H]; 99.5
- C-O: hydroxyl radical, [OH] + [CH2]CC1C=CNC=C1; 94.6
- C-H: O[CH]CC1C=CNC=C1 + hydrogen atom, [H]; 94.4
- C-C: [CH2]O + [CH2]C1C=CNC=C1; 87.7
- N-H: OCCC1C=C[N]C=C1 + hydrogen atom, [H]; 81.5
- C-H: OCC[C]1C=CNC=C1 + hydrogen atom, [H]; 70.8
- C-C: [CH2]CO + [CH]1C=CNC=C1; 62.1

C1=CC(C2CO2)C=CO1

- C-H: [C]1=COC=CC1C1CO1 + hydrogen atom, [H]; 113.7
- C-H: [C]1=CC(C2CO2)C=CO1 + hydrogen atom, [H]; 113.6
- C-H: [CH]1OC1C1C=COC=C1 + hydrogen atom, [H]; 103.8
- C-H: C1=CC([C]2CO2)C=CO1 + hydrogen atom, [H]; 102.8
- C-H: C1=C[C](C2CO2)C=CO1 + hydrogen atom, [H]; 73.0
- C-C: [CH]1C=COC=C1 + [CH]1CO1; 70.8

C1=COC=CC1

- C-H: [C]1=CCC=CO1 + hydrogen atom, [H]; 113.7
- C-H: [C]1=COC=CC1 + hydrogen atom, [H]; 113.1
- C-H: [CH]1C=COC=C1 + hydrogen atom, [H]; 74.2